## Computed geometry (gas phase, Å, at the energy minimum)

8
C3H3ClO
H -1.4648 0.0267 0.8704
H -0.5703 1.5497 -0.6896
C 0.3433 0.9474 -0.8379
O 1.2108 1.3089 -1.6000
C -0.5930 -0.6024 0.7596
Cl -0.6289 -2.0168 1.7218
C 0.4153 -0.2928 -0.0566
H 1.2876 -0.9207 -0.1676
SMILES: O=C/C=C/Cl